Computed enthalpies of homolysis (isolated molecules, 298.15 K, some bonds left out, ±0.02 eV):

Oc1ccccc1Br

| bond | radicals formed | enthalpy of homolysis (eV) |
| --- | --- | --- |
| C-O | [OH] (hydroxyl radical) + Brc1[c]cccc1 | 4.958 |
| C-Br | Oc1[c]cccc1 + [Br] (bromine atom) | 3.653 |
| O-H | [O]c1ccccc1Br + [H] (hydrogen atom) | 3.894 |
| C-H | Oc1[c]cccc1Br + [H] (hydrogen atom) | 4.974 |
| C-H | Oc1c[c]ccc1Br + [H] (hydrogen atom) | 4.909 |
| C-H | Oc1cc[c]cc1Br + [H] (hydrogen atom) | 4.934 |
| C-H | Oc1ccc[c]c1Br + [H] (hydrogen atom) | 4.930 |

COOC(C)CCN

| bond | radicals formed | enthalpy of homolysis (eV) |
| --- | --- | --- |
| C-O | [CH3] (methyl radical) + CC(CCN)O[O] | 2.849 |
| O-O | C[O] (methoxy radical) + CC([O])CCN | 1.663 |
| C-O | CO[O] + C[CH]CCN | 3.036 |
| C-C | [CH2]C(C)OOC + [CH2]N | 3.607 |
| C-N | [CH2]CC(C)OOC + [NH2] (amino radical) | 3.706 |
| C-H | [CH2]C(CCN)OOC + [H] (hydrogen atom) | 4.465 |
| C-H | COOC(C)[CH]CN + [H] (hydrogen atom) | 4.340 |
| C-H | COOC(C)C[CH]N + [H] (hydrogen atom) | 3.930 |
| N-H | COOC(C)CC[NH] + [H] (hydrogen atom) | 4.338 |

CS(=O)(=O)CCF

| bond | radicals formed | enthalpy of homolysis (eV) |
| --- | --- | --- |
| C-S | [CH3] (methyl radical) + O=[S](=O)CCF | 3.169 |
| C-S | C[S](=O)=O + [CH2]CF | 3.130 |
| C-C | [CH2]S(C)(=O)=O + [CH2]F | 4.093 |
| C-F | [CH2]CS(C)(=O)=O + [F] (fluorine atom) | 4.829 |
| C-H | [CH2]S(=O)(=O)CCF + [H] (hydrogen atom) | 4.557 |
| C-H | CS(=O)(=O)[CH]CF + [H] (hydrogen atom) | 4.476 |
| C-H | CS(=O)(=O)C[CH]F + [H] (hydrogen atom) | 4.290 |

N#CC(=O)C1CO1

| bond | radicals formed | enthalpy of homolysis (eV) |
| --- | --- | --- |
| C-C | [C]#N + O=[C]C1CO1 | 4.595 |
| C-C | N#C[C]=O + [CH]1CO1 | 3.943 |
| C-H | N#CC(=O)[C]1CO1 + [H] (hydrogen atom) | 4.180 |
| C-H | N#CC(=O)C1[CH]O1 + [H] (hydrogen atom) | 4.525 |